Molecules in contact (calculated, gas phase, best geometry found, against the relaxed molecules far apart, ±0.004 eV)

pair: interaction energy (eV); closest contact
- CCC(C)(C)S with Oc1ccccc1: -0.289; S···H 2.39 Å
- Cc1ccccc1 with Cc1ccccc1: -0.200; H···C 2.94 Å
- N#CCCCO with C#C: -0.136; O···H 2.50 Å
- C#CC(C)=C=O with Fc1ccccc1: -0.183; H···H 2.92 Å
- C=CCN with O=c1cccc[nH]1: -0.476; N···H 1.91 Å
- CC(=O)CCP with CCO: -0.248; O···H 2.01 Å
- N#CC1=CC1 with NC=O: -0.227; H···O 2.24 Å
- CO with C1CCCC1: -0.098; H···H 2.20 Å

17
N#CCCCO and C#C, interaction energy -0.136 eV
N -0.183 -1.258 -3.023
C -0.444 -0.580 -2.123
C -0.739 0.280 -0.980
C 0.532 0.903 -0.403
C 0.237 1.741 0.819
O -0.291 0.882 1.827
H -1.435 1.056 -1.303
H -1.236 -0.322 -0.222
H 1.010 1.531 -1.156
H 1.233 0.113 -0.138
H -0.486 2.526 0.575
H 1.156 2.218 1.167
H -0.524 1.414 2.588
C 0.242 -2.272 1.077
C 0.346 -3.009 0.131
H 0.145 -1.577 1.877
H 0.435 -3.647 -0.714